## Bonds broken and formed, computed (isolated molecules, 298.15 K, bond dissociation enthalpies in kJ/mol, machine-learned potential, ±2 kJ/mol)

O=CCNCF + Br -> FCBr + NCC=O
Broken: C-N in O=CCNCF 385.3, Br-H in Br 364.7
Formed: C-Br in FCBr 291.9, N-H in NCC=O 421.6
ΔH = 750.0 - 713.5 = 36.5 kJ/mol

O=CCNC[N+](=O)[O-] + Cl -> O=[N+]([O-])CNCCl + C=O
Broken: C-C in O=CCNC[N+](=O)[O-] 325.0, Cl-H in Cl 431.1
Formed: C-Cl in O=[N+]([O-])CNCCl 334.4, C-H in C=O 368.5
ΔH = 756.1 - 702.9 = 53.2 kJ/mol

O=[N+]([O-])CNCC(F)(F)F + C -> CCNC[N+](=O)[O-] + FC(F)F
Broken: C-C in O=[N+]([O-])CNCC(F)(F)F 390.0, C-H in C 438.0
Formed: C-C in CCNC[N+](=O)[O-] 356.4, C-H in FC(F)F 446.1
ΔH = 828.0 - 802.5 = 25.5 kJ/mol